Reaction energies, calculated (gas phase, 298.15 K, ±0.6 kcal/mol)

reaction,type,reaction enthalpy (kcal/mol),Gibbs energy of reaction (kcal/mol)
CCC(C)CS(C)(=O)=O + ClCl ⇌ CCC(C)(Cl)CS(C)(=O)=O + Cl,chlorination of a saturated carbon,-30.9,-29.5
CCC(C)CS(C)(=O)=O + C ⇌ CC + CCCCS(C)(=O)=O,exchange of groups with methane,3.0,1.6
CCC(C)CS(C)(=O)=O + C ⇌ CC + CC(C)CS(C)(=O)=O,exchange of groups with methane,2.1,1.3
CCC(C)CS(C)(=O)=O + ClCl ⇌ CC(Cl)C(C)CS(C)(=O)=O + Cl,chlorination of a saturated carbon,-32.1,-30.9
CCC(C)C[N+](=O)[O-] + 3 [H][H] ⇌ CCC(C)CN + 2 O,reduction of the nitro group with hydrogen,-101.5,-98.2
CCC(C)C[N+](=O)[O-] + ClCl ⇌ CCC(C)(Cl)C[N+](=O)[O-] + Cl,chlorination of a saturated carbon,-30.9,-29.3
CCC(C)C[N+](=O)[O-] + ClCl ⇌ CC(Cl)C(C)C[N+](=O)[O-] + Cl,chlorination of a saturated carbon,-31.0,-29.9
CCC(C)C[N+](=O)[O-] + C ⇌ CCC + CCC[N+](=O)[O-],exchange of groups with methane,3.9,2.2
CCC(C)C[N+](=O)[O-] + C ⇌ CC + CCCC[N+](=O)[O-],exchange of groups with methane,3.8,2.8